Reaction thermochemistry, computed (isolated molecules, 298.15 K, from a machine-learned potential, ±0.6 kcal/mol)

| reaction | reaction enthalpy (kcal/mol) | ΔG (kcal/mol) |
| --- | --- | --- |
| CSc1cocc1F + ClCl ⇌ CSc1c(F)coc1Cl + Cl | -27.0 | -26.7 |
| CSc1cocc1F + O[N+](=O)[O-] ⇌ CSc1c(F)coc1[N+](=O)[O-] + O | -24.7 | -22.9 |
| CSc1cocc1F + OO ⇌ CS(=O)c1cocc1F + O | -49.7 | -48.2 |
| CSc1cocc1F + ClCl ⇌ Fc1cocc1SCCl + Cl | -27.7 | -27.1 |
| CSc1cocc1N + ClCl ⇌ CSc1coc(Cl)c1N + Cl | -27.5 | -27.2 |
| CSc1cocc1N + ClCl ⇌ CSc1c(N)coc1Cl + Cl | -26.9 | -26.5 |
| CSc1cocc1N + O[N+](=O)[O-] ⇌ CSc1c(N)coc1[N+](=O)[O-] + O | -24.1 | -22.5 |
| CSc1cocc1N + ClCl ⇌ Nc1cocc1SCCl + Cl | -27.2 | -26.5 |
| CSc1cocc1O + ClCl ⇌ CSc1coc(Cl)c1O + Cl | -27.5 | -27.0 |
| CSc1cocc1O + ClCl ⇌ CSc1c(O)coc1Cl + Cl | -29.5 | -28.9 |
| CSc1cocc1O + OO ⇌ CS(=O)c1cocc1O + O | -54.3 | -52.0 |
| CSc1cocc1O + ClCl ⇌ Oc1cocc1SCCl + Cl | -29.8 | -28.8 |
| CSc1cocc1S + O[N+](=O)[O-] ⇌ CSc1coc([N+](=O)[O-])c1S + O | -26.1 | -24.3 |
| CSc1cocc1S + ClCl ⇌ Sc1cocc1SCCl + Cl | -27.1 | -26.5 |
| CSc1cocc1S + ClCl ⇌ CSc1coc(Cl)c1S + Cl | -25.8 | -25.5 |
| CSc1cocc1S + ClCl ⇌ CSc1c(S)coc1Cl + Cl | -26.4 | -26.1 |
| CSc1cocc1SC + ClCl ⇌ CSc1coc(Cl)c1SC + Cl | -26.4 | -26.5 |
| CSc1cocc1SC + O[N+](=O)[O-] ⇌ CSc1coc([N+](=O)[O-])c1SC + O | -22.3 | -21.2 |
| CSc1cocc1SC + ClCl ⇌ CSc1cocc1SCCl + Cl | -27.4 | -26.9 |
| CSc1cocc1SC + OO ⇌ CSc1cocc1S(C)=O + O | -49.6 | -48.0 |
| CSc1cocc1[N+](=O)[O-] + 3 [H][H] ⇌ CSc1cocc1N + 2 O | -112.4 | -109.5 |
| CSc1cocc1[N+](=O)[O-] + O[N+](=O)[O-] ⇌ CSc1coc([N+](=O)[O-])c1[N+](=O)[O-] + O | -16.3 | -15.4 |
| CSc1cocc1[N+](=O)[O-] + ClCl ⇌ O=[N+]([O-])c1cocc1SCCl + Cl | -27.1 | -26.4 |
| CSc1cocc1[N+](=O)[O-] + OO ⇌ CS(=O)c1cocc1[N+](=O)[O-] + O | -50.5 | -48.9 |
| Cc1ccoc1 + ClCl ⇌ Cc1coc(Cl)c1 + Cl | -26.8 | -26.4 |
| Cc1ccoc1 + O[N+](=O)[O-] ⇌ Cc1ccoc1[N+](=O)[O-] + O | -26.6 | -25.5 |
| Cc1ccoc1 + O[N+](=O)[O-] ⇌ Cc1cocc1[N+](=O)[O-] + O | -27.9 | -26.5 |
| Cc1ccoc1 + ClCl ⇌ Cc1cocc1Cl + Cl | -27.0 | -26.7 |
| Cc1cocc1-c1ccccc1 + O[N+](=O)[O-] ⇌ Cc1cocc1-c1ccc([N+](=O)[O-])cc1 + O | -30.8 | -29.4 |
| Cc1cocc1-c1ccccc1 + ClCl ⇌ Cc1cocc1-c1cccc(Cl)c1 + Cl | -29.6 | -29.0 |
| Cc1cocc1-c1ccccc1 + ClCl ⇌ Cc1cocc1-c1ccc(Cl)cc1 + Cl | -29.4 | -29.0 |
| Cc1cocc1-c1ccccc1 + ClCl ⇌ ClCc1cocc1-c1ccccc1 + Cl | -27.5 | -26.7 |
| Cc1cocc1C + O[N+](=O)[O-] ⇌ Cc1coc([N+](=O)[O-])c1C + O | -27.1 | -26.4 |
| Cc1cocc1C + ClCl ⇌ Cc1cocc1CCl + Cl | -27.4 | -27.3 |
| Cc1cocc1C(C)C + ClCl ⇌ Cc1coc(Cl)c1C(C)C + Cl | -27.8 | -27.3 |
| Cc1cocc1C(C)C + ClCl ⇌ Cc1cocc1C(C)CCl + Cl | -29.9 | -29.5 |
| Cc1cocc1C(C)C + C ⇌ CC + CCc1cocc1C | 3.3 | 1.9 |
| Cc1cocc1C(C)C + O[N+](=O)[O-] ⇌ Cc1coc([N+](=O)[O-])c1C(C)C + O | -26.5 | -24.8 |
| Cc1cocc1C(N)=O + ClCl ⇌ Cc1c(C(N)=O)coc1Cl + Cl | -26.9 | -26.6 |
| Cc1cocc1C(N)=O + C ⇌ Cc1cocc1C + NC=O | 8.3 | 6.0 |
| Cc1cocc1C(N)=O + ClCl ⇌ NC(=O)c1cocc1CCl + Cl | -27.6 | -26.5 |
| Cc1cocc1C(N)=O + O[N+](=O)[O-] ⇌ Cc1c(C(N)=O)coc1[N+](=O)[O-] + O | -24.6 | -23.7 |
| Cc1cocc1C1CC1 + [H][H] ⇌ Cc1cocc1C(C)C | -36.2 | -28.0 |
| Cc1cocc1C1CC1 + ClCl ⇌ Cc1cocc1C1CC1Cl + Cl | -28.6 | -28.1 |
| Cc1cocc1C1CC1 + O[N+](=O)[O-] ⇌ Cc1coc([N+](=O)[O-])c1C1CC1 + O | -25.5 | -24.0 |
| Cc1cocc1C1CC1 + O[N+](=O)[O-] ⇌ Cc1c(C2CC2)coc1[N+](=O)[O-] + O | -27.1 | -25.9 |